Conformers (computed, gas phase, atoms numbered as in the SMILES, hydrogens last, ±0.4 kJ/mol):

COC(=O)[C@]1(Cl)Cc2nc(C)c(Br)nc2S1:

{"conformer": "1", "shape": "C1-O2-C3-O4 -1°; O2-C3-C5-Cl6 -70°", "delta_e_kj_per_mol": 0.00}
{"conformer": "2", "shape": "C1-O2-C3-O4 2°; O2-C3-C5-Cl6 83°", "delta_e_kj_per_mol": 4.46}
{"conformer": "3", "shape": "C1-O2-C3-O4 2°; O2-C3-C5-Cl6 -50°", "delta_e_kj_per_mol": 7.14}
{"conformer": "4", "shape": "C1-O2-C3-O4 1°; O2-C3-C5-Cl6 -50°", "delta_e_kj_per_mol": 7.16}

CS[C@]1([C@H](O)[C@@H]2C[C@@H]3C[C@@](N)(O)[C@]3(N)N2C)CC[C@@H]1NN:

{"conformer": "1", "shape": "C1-S2-C3-C4 -50°; S2-C3-C4-O5 76°; C3-C4-O5-H26 31°; C3-C4-C6-C7 -54°; C9-C10-N11-H33 88°", "delta_e_kj_per_mol": 0.00}
{"conformer": "2", "shape": "C1-S2-C3-C4 175°; S2-C3-C4-O5 71°; C3-C4-O5-H26 -66°; C3-C4-C6-C7 -47°; C9-C10-N11-H33 -58°; hydrogen bond N21-H···O5 2.15 Å", "delta_e_kj_per_mol": 6.45}
{"conformer": "3", "shape": "C1-S2-C3-C4 67°; S2-C3-C4-O5 -76°; C3-C4-O5-H26 -171°; C3-C4-C6-C7 -85°; C9-C10-N11-H33 -58°; hydrogen bond O5-H···N15 2.12 Å", "delta_e_kj_per_mol": 15.00}
{"conformer": "4", "shape": "C1-S2-C3-C4 153°; S2-C3-C4-O5 -70°; C3-C4-O5-H26 52°; C3-C4-C6-C7 66°; C9-C10-N11-H33 -59°", "delta_e_kj_per_mol": 20.74}
{"conformer": "5", "shape": "C1-S2-C3-C4 167°; S2-C3-C4-O5 -172°; C3-C4-O5-H26 178°; C3-C4-C6-C7 60°; C9-C10-N11-H33 94°; hydrogen bond N20-H···N11 2.23 Å", "delta_e_kj_per_mol": 36.41}

CS[C@]1([C@@H](O)[C@H]2C[C@@H]3C[C@](N)(O)[C@]3(N)N2C)CC[C@H]1NN:

{"conformer": "1", "shape": "C1-S2-C3-C4 169°; S2-C3-C4-O5 -75°; C3-C4-O5-H26 137°; C3-C4-C6-C7 133°; C9-C10-N11-H33 168°; hydrogen bond O5-H···N15 1.97 Å", "delta_e_kj_per_mol": 0.00}
{"conformer": "2", "shape": "C1-S2-C3-C4 92°; S2-C3-C4-O5 169°; C3-C4-O5-H26 -64°; C3-C4-C6-C7 173°; C9-C10-N11-H33 152°", "delta_e_kj_per_mol": 2.65}
{"conformer": "3", "shape": "C1-S2-C3-C4 62°; S2-C3-C4-O5 -82°; C3-C4-O5-H26 147°; C3-C4-C6-C7 63°; C9-C10-N11-H33 -60°; hydrogen bond O5-H···N15 2.22 Å", "delta_e_kj_per_mol": 7.12}
{"conformer": "4", "shape": "C1-S2-C3-C4 -74°; S2-C3-C4-O5 170°; C3-C4-O5-H26 -56°; C3-C4-C6-C7 164°; C9-C10-N11-H33 -177°; hydrogen bond O12-H···N15 2.01 Å", "delta_e_kj_per_mol": 9.47}
{"conformer": "5", "shape": "C1-S2-C3-C4 -171°; S2-C3-C4-O5 -180°; C3-C4-O5-H26 -65°; C3-C4-C6-C7 176°; C9-C10-N11-H33 -31°; hydrogen bond N11-H···N14 2.14 Å; hydrogen bond N14-H···O5 2.29 Å", "delta_e_kj_per_mol": 10.06}

NC(N)C(=O)NCS:

{"conformer": "1", "shape": "H9-N1-C2-N3 37°; N1-C2-N3-H12 88°; N1-C2-C4-O5 155°; C2-C4-N6-C7 177°; C4-N6-C7-S8 -76°; hydrogen bond N3-H···O5 2.18 Å", "delta_e_kj_per_mol": 0.00}
{"conformer": "2", "shape": "H9-N1-C2-N3 179°; N1-C2-N3-H12 -59°; N1-C2-C4-O5 24°; C2-C4-N6-C7 176°; C4-N6-C7-S8 -74°", "delta_e_kj_per_mol": 4.84}
{"conformer": "3", "shape": "H9-N1-C2-N3 -163°; N1-C2-N3-H12 176°; N1-C2-C4-O5 -157°; C2-C4-N6-C7 -177°; C4-N6-C7-S8 75°", "delta_e_kj_per_mol": 6.10}
{"conformer": "4", "shape": "H9-N1-C2-N3 152°; N1-C2-N3-H12 -37°; N1-C2-C4-O5 -32°; C2-C4-N6-C7 -176°; C4-N6-C7-S8 88°; hydrogen bond N1-H···O5 2.18 Å", "delta_e_kj_per_mol": 6.22}

17
NC(N)C(=O)NCS conformer 1, 0.00 kJ/mol
N 1.0131 1.5768 -0.7897
C 0.9608 0.9148 0.5050
N 2.2068 0.2826 0.8865
C -0.1237 -0.1678 0.5058
O -0.0746 -1.1254 1.2627
N -1.1458 0.0544 -0.3463
C -2.1909 -0.9188 -0.4829
S -1.7362 -2.3914 -1.4533
H 1.5940 1.0183 -1.4047
H 1.4635 2.4770 -0.7032
H 0.6178 1.6670 1.2252
H 2.8127 0.9269 1.3734
H 2.0031 -0.4962 1.5022
H -0.9847 0.7566 -1.0515
H -3.0357 -0.4698 -0.9963
H -2.4994 -1.2418 0.5059
H -0.8808 -2.8631 -0.5388

17
NC(N)C(=O)NCS conformer 2, 4.84 kJ/mol
N -2.5111 -0.1930 0.1103
C -1.2078 -0.8283 0.1717
N -0.8577 -1.5492 -1.0378
C -0.0801 0.1504 0.5315
O -0.2990 1.1875 1.1372
N 1.1633 -0.2451 0.1727
C 2.2830 0.6264 0.3874
S 2.3837 2.0313 -0.7683
H -2.6881 0.2715 0.9939
H -2.4833 0.5537 -0.5758
H -1.2419 -1.5564 0.9852
H -1.5502 -2.2673 -1.2044
H -0.8966 -0.9223 -1.8339
H 1.2206 -1.0147 -0.4745
H 2.2346 1.0200 1.3973
H 3.2045 0.0662 0.2614
H 1.3260 2.6693 -0.2539

17
NC(N)C(=O)NCS conformer 3, 6.10 kJ/mol
N -0.0171 1.9886 0.5549
C -1.0325 0.9495 0.4776
N -1.4671 0.6749 1.8365
C -0.4751 -0.3024 -0.2006
O -1.2125 -1.1148 -0.7365
N 0.8636 -0.4720 -0.0909
C 1.5039 -1.5801 -0.7393
S 1.6908 -1.3976 -2.5423
H 0.1293 2.4158 -0.3508
H -0.3493 2.7068 1.1853
H -1.9188 1.2302 -0.0960
H -2.2240 0.0040 1.8212
H -0.7038 0.2610 2.3590
H 1.3917 0.3317 0.2107
H 2.5083 -1.6990 -0.3445
H 0.9298 -2.4800 -0.5450
H 0.3829 -1.5166 -2.7992

17
NC(N)C(=O)NCS conformer 4, 6.22 kJ/mol
N 1.9413 -0.6929 -1.4273
C 0.7401 0.1010 -1.2695
N 0.9959 1.4601 -0.8143
C -0.1702 -0.6342 -0.2779
O -0.1791 -1.8508 -0.2025
N -0.9853 0.1740 0.4370
C -1.8265 -0.3542 1.4687
S -1.0519 -0.4526 3.1158
H 1.7078 -1.6688 -1.2840
H 2.3313 -0.5895 -2.3527
H 0.1538 0.1865 -2.1918
H 1.7684 1.4275 -0.1582
H 1.2985 2.0347 -1.5883
H -0.7637 1.1567 0.3956
H -2.7376 0.2305 1.5425
H -2.0739 -1.3795 1.2097
H -1.1491 0.8515 3.3969

C=CC=C=CC[C@H]1CO1:

{"conformer": "1", "shape": "C1-C2-C3-C4 -179°; C4-C5-C6-C7 -118°; C5-C6-C7-C8 -141°", "delta_e_kj_per_mol": 0.00}
{"conformer": "2", "shape": "C1-C2-C3-C4 -180°; C4-C5-C6-C7 -119°; C5-C6-C7-C8 -141°", "delta_e_kj_per_mol": 0.05}
{"conformer": "3", "shape": "C1-C2-C3-C4 180°; C4-C5-C6-C7 120°; C5-C6-C7-C8 -26°", "delta_e_kj_per_mol": 0.31}

19
C=CC=C=CC[C@H]1CO1 conformer 1, 0.00 kJ/mol
C -3.9461 0.7154 1.5737
C -2.6748 0.3786 1.3322
C -1.6583 1.3354 0.9092
C -0.4101 1.0022 0.6601
C 0.8244 0.6595 0.4022
C 1.3100 0.2236 -0.9555
C 1.8245 -1.1876 -0.9163
C 3.0038 -1.5980 -1.6734
O 3.0843 -1.3656 -0.2633
H -4.6694 -0.0211 1.8886
H -4.2859 1.7362 1.4619
H -2.3528 -0.6485 1.4512
H -1.9583 2.3725 0.8024
H 1.5570 0.6673 1.2023
H 0.4995 0.2986 -1.6809
H 2.1222 0.8768 -1.2806
H 1.0941 -1.9478 -0.6592
H 3.5171 -0.8656 -2.2838
H 3.1187 -2.6318 -1.9711

19
C=CC=C=CC[C@H]1CO1 conformer 2, 0.05 kJ/mol
C -2.4585 3.7411 0.1301
C -1.7032 2.7400 -0.3340
C -0.7354 2.0223 0.4879
C 0.0161 1.0407 0.0379
C 0.7491 0.0600 -0.4192
C 0.3433 -1.3898 -0.3677
C 1.3176 -2.1901 0.4500
C 1.7192 -3.5392 0.0613
O 2.5869 -2.4239 -0.1662
H -2.3814 4.0696 1.1577
H -3.1653 4.2515 -0.5063
H -1.7916 2.4245 -1.3660
H -0.6357 2.3271 1.5243
H 1.7232 0.2774 -0.8445
H -0.6570 -1.4807 0.0563
H 0.3254 -1.8018 -1.3786
H 1.3897 -1.9178 1.4978
H 2.0626 -4.2363 0.8140
H 1.2951 -3.9745 -0.8349

19
C=CC=C=CC[C@H]1CO1 conformer 3, 0.31 kJ/mol
C 0.2512 4.0369 1.3305
C 0.4181 2.9847 0.5221
C -0.3629 1.7583 0.6364
C -0.2089 0.7187 -0.1546
C -0.0371 -0.3122 -0.9396
C 0.9231 -1.4320 -0.6465
C 0.2548 -2.7795 -0.5444
C -1.1443 -2.9432 -0.1615
O -0.7348 -3.0776 -1.5295
H 0.8464 4.9301 1.2166
H -0.4867 4.0231 2.1215
H 1.1613 3.0166 -0.2647
H -1.1128 1.7159 1.4197
H -0.6177 -0.3881 -1.8523
H 1.6665 -1.4870 -1.4457
H 1.4584 -1.2319 0.2823
H 0.9279 -3.6071 -0.3452
H -1.4654 -3.8636 0.3076
H -1.7371 -2.0621 0.0472

CC(C)[C@H](NN)C(=O)O:

{"conformer": "1", "shape": "C1-C2-C4-N5 64°; C2-C4-N5-N6 176°; C4-N5-N6-H19 -154°; C2-C4-C7-O8 98°; C4-C7-O9-H21 -180°", "delta_e_kj_per_mol": 0.00}
{"conformer": "2", "shape": "C1-C2-C4-N5 -65°; C2-C4-N5-N6 170°; C4-N5-N6-H19 89°; C2-C4-C7-O8 -65°; C4-C7-O9-H21 -179°", "delta_e_kj_per_mol": 4.42}
{"conformer": "3", "shape": "C1-C2-C4-N5 -61°; C2-C4-N5-N6 -176°; C4-N5-N6-H19 91°; C2-C4-C7-O8 -94°; C4-C7-O9-H21 -178°", "delta_e_kj_per_mol": 4.98}
{"conformer": "4", "shape": "C1-C2-C4-N5 -48°; C2-C4-N5-N6 -70°; C4-N5-N6-H19 159°; C2-C4-C7-O8 136°; C4-C7-O9-H21 -178°", "delta_e_kj_per_mol": 8.36}
{"conformer": "5", "shape": "C1-C2-C4-N5 95°; C2-C4-N5-N6 -61°; C4-N5-N6-H19 158°; C2-C4-C7-O8 121°; C4-C7-O9-H21 -180°", "delta_e_kj_per_mol": 10.36}